## Enthalpies of homolysis, calculated (gas phase, 298.15 K, ±0.02 eV)

### C=Cc1cccc(CC(=O)O)c1

{"bond": "C-C", "radicals_formed": "vinyl radical ([CH]=C) + O=C(O)Cc1c[c]ccc1", "enthalpy_of_homolysis_ev": 5.027}
{"bond": "C-C", "radicals_formed": "C=Cc1c[c]ccc1 + [CH2]C(=O)O", "enthalpy_of_homolysis_ev": 4.248}
{"bond": "C-C", "radicals_formed": "[CH2]c1cccc(C=C)c1 + O=[C]O", "enthalpy_of_homolysis_ev": 3.447}
{"bond": "C-O", "radicals_formed": "C=Cc1cccc(C[C]=O)c1 + hydroxyl radical ([OH])", "enthalpy_of_homolysis_ev": 4.735}
{"bond": "C-H", "radicals_formed": "[CH]=Cc1cccc(CC(=O)O)c1 + hydrogen atom ([H])", "enthalpy_of_homolysis_ev": 4.811}
{"bond": "C-H", "radicals_formed": "C=[C]c1cccc(CC(=O)O)c1 + hydrogen atom ([H])", "enthalpy_of_homolysis_ev": 4.478}
{"bond": "C-H", "radicals_formed": "C=Cc1[c]ccc(CC(=O)O)c1 + hydrogen atom ([H])", "enthalpy_of_homolysis_ev": 4.876}
{"bond": "C-H", "radicals_formed": "C=Cc1c[c]cc(CC(=O)O)c1 + hydrogen atom ([H])", "enthalpy_of_homolysis_ev": 4.886}
{"bond": "C-H", "radicals_formed": "C=Cc1cc[c]c(CC(=O)O)c1 + hydrogen atom ([H])", "enthalpy_of_homolysis_ev": 4.916}
{"bond": "C-H", "radicals_formed": "C=Cc1cccc([CH]C(=O)O)c1 + hydrogen atom ([H])", "enthalpy_of_homolysis_ev": 3.639}
{"bond": "O-H", "radicals_formed": "C=Cc1cccc(CC([O])=O)c1 + hydrogen atom ([H])", "enthalpy_of_homolysis_ev": 4.746}
{"bond": "C-H", "radicals_formed": "C=Cc1[c]c(CC(=O)O)ccc1 + hydrogen atom ([H])", "enthalpy_of_homolysis_ev": 4.879}

### C1Nc2nn[nH]c21

{"bond": "C-H", "radicals_formed": "[CH]1Nc2nn[nH]c21 + hydrogen atom ([H])", "enthalpy_of_homolysis_ev": 4.127}
{"bond": "N-H", "radicals_formed": "C1[N]c2nn[nH]c21 + hydrogen atom ([H])", "enthalpy_of_homolysis_ev": 3.815}
{"bond": "N-H", "radicals_formed": "C1NC2=C1[N]N=N2 + hydrogen atom ([H])", "enthalpy_of_homolysis_ev": 3.897}

### CCC1CC(CO)CO1

{"bond": "C-C", "radicals_formed": "methyl radical ([CH3]) + [CH2]C1CC(CO)CO1", "enthalpy_of_homolysis_ev": 3.954}
{"bond": "C-C", "radicals_formed": "ethyl radical ([CH2]C) + OCC1C[CH]OC1", "enthalpy_of_homolysis_ev": 3.736}
{"bond": "C-C", "radicals_formed": "CCC1C[CH]CO1 + [CH2]O", "enthalpy_of_homolysis_ev": 3.717}
{"bond": "C-O", "radicals_formed": "[CH2]C1COC(CC)C1 + hydroxyl radical ([OH])", "enthalpy_of_homolysis_ev": 4.134}
{"bond": "C-H", "radicals_formed": "[CH2]CC1CC(CO)CO1 + hydrogen atom ([H])", "enthalpy_of_homolysis_ev": 4.401}
{"bond": "C-H", "radicals_formed": "C[CH]C1CC(CO)CO1 + hydrogen atom ([H])", "enthalpy_of_homolysis_ev": 4.332}
{"bond": "C-H", "radicals_formed": "CC[C]1CC(CO)CO1 + hydrogen atom ([H])", "enthalpy_of_homolysis_ev": 4.072}
{"bond": "C-H", "radicals_formed": "CCC1[CH]C(CO)CO1 + hydrogen atom ([H])", "enthalpy_of_homolysis_ev": 4.299}
{"bond": "C-H", "radicals_formed": "CCC1C[C](CO)CO1 + hydrogen atom ([H])", "enthalpy_of_homolysis_ev": 4.276}
{"bond": "C-H", "radicals_formed": "CCC1CC([CH]O)CO1 + hydrogen atom ([H])", "enthalpy_of_homolysis_ev": 4.078}
{"bond": "O-H", "radicals_formed": "CCC1CC(C[O])CO1 + hydrogen atom ([H])", "enthalpy_of_homolysis_ev": 4.573}
{"bond": "C-H", "radicals_formed": "CCC1CC(CO)[CH]O1 + hydrogen atom ([H])", "enthalpy_of_homolysis_ev": 4.076}

### CC(=O)OC1CC(C#N)CO1

{"bond": "C-C", "radicals_formed": "methyl radical ([CH3]) + N#CC1COC(O[C]=O)C1", "enthalpy_of_homolysis_ev": 4.066}
{"bond": "C-O", "radicals_formed": "acetyl radical (C[C]=O) + N#CC1COC([O])C1", "enthalpy_of_homolysis_ev": 4.261}
{"bond": "C-O", "radicals_formed": "CC([O])=O + N#CC1C[CH]OC1", "enthalpy_of_homolysis_ev": 3.901}
{"bond": "C-C", "radicals_formed": "CC(=O)OC1C[CH]CO1 + [C]#N", "enthalpy_of_homolysis_ev": 5.085}
{"bond": "C-H", "radicals_formed": "[CH2]C(=O)OC1CC(C#N)CO1 + hydrogen atom ([H])", "enthalpy_of_homolysis_ev": 4.296}
{"bond": "C-H", "radicals_formed": "CC(=O)O[C]1CC(C#N)CO1 + hydrogen atom ([H])", "enthalpy_of_homolysis_ev": 4.270}
{"bond": "C-H", "radicals_formed": "CC(=O)OC1[CH]C(C#N)CO1 + hydrogen atom ([H])", "enthalpy_of_homolysis_ev": 4.369}
{"bond": "C-H", "radicals_formed": "CC(=O)OC1C[C](C#N)CO1 + hydrogen atom ([H])", "enthalpy_of_homolysis_ev": 3.909}
{"bond": "C-H", "radicals_formed": "CC(=O)OC1CC(C#N)[CH]O1 + hydrogen atom ([H])", "enthalpy_of_homolysis_ev": 4.170}

### CSc1ccc(-c2ccccc2)o1

{"bond": "C-S", "radicals_formed": "methyl radical ([CH3]) + [S]c1ccc(-c2ccccc2)o1", "enthalpy_of_homolysis_ev": 2.497}
{"bond": "C-S", "radicals_formed": "C[S] + [c]1ccc(-c2ccccc2)o1", "enthalpy_of_homolysis_ev": 4.083}
{"bond": "C-C", "radicals_formed": "CSc1cc[c]o1 + phenyl radical ([c]1ccccc1)", "enthalpy_of_homolysis_ev": 5.517}
{"bond": "C-H", "radicals_formed": "[CH2]Sc1ccc(-c2ccccc2)o1 + hydrogen atom ([H])", "enthalpy_of_homolysis_ev": 4.146}
{"bond": "C-H", "radicals_formed": "CSc1[c]cc(-c2ccccc2)o1 + hydrogen atom ([H])", "enthalpy_of_homolysis_ev": 5.211}
{"bond": "C-H", "radicals_formed": "CSc1c[c]c(-c2ccccc2)o1 + hydrogen atom ([H])", "enthalpy_of_homolysis_ev": 5.172}
{"bond": "C-H", "radicals_formed": "CSc1ccc(-c2[c]cccc2)o1 + hydrogen atom ([H])", "enthalpy_of_homolysis_ev": 4.889}
{"bond": "C-H", "radicals_formed": "CSc1ccc(-c2c[c]ccc2)o1 + hydrogen atom ([H])", "enthalpy_of_homolysis_ev": 4.889}
{"bond": "C-H", "radicals_formed": "CSc1ccc(-c2cc[c]cc2)o1 + hydrogen atom ([H])", "enthalpy_of_homolysis_ev": 4.904}

### CC(=O)C(=O)CO

{"bond": "C-C", "radicals_formed": "methyl radical ([CH3]) + O=[C]C(=O)CO", "enthalpy_of_homolysis_ev": 3.732}
{"bond": "C-C", "radicals_formed": "acetyl radical (C[C]=O) + O=[C]CO", "enthalpy_of_homolysis_ev": 3.256}
{"bond": "C-C", "radicals_formed": "CC(=O)[C]=O + [CH2]O", "enthalpy_of_homolysis_ev": 3.529}
{"bond": "C-O", "radicals_formed": "[CH2]C(=O)C(C)=O + hydroxyl radical ([OH])", "enthalpy_of_homolysis_ev": 3.792}
{"bond": "C-H", "radicals_formed": "[CH2]C(=O)C(=O)CO + hydrogen atom ([H])", "enthalpy_of_homolysis_ev": 4.121}
{"bond": "C-H", "radicals_formed": "CC(=O)C(=O)[CH]O + hydrogen atom ([H])", "enthalpy_of_homolysis_ev": 3.366}
{"bond": "O-H", "radicals_formed": "CC(=O)C(=O)C[O] + hydrogen atom ([H])", "enthalpy_of_homolysis_ev": 4.749}